Conformers of C=C(C)c1cccc(-c2ccc(Cl)cc2)c1 (calculated, isolated molecules, atoms numbered as in the SMILES, hydrogens last, machine-learned potential, ±0.1 kcal/mol)

conformer: shape, relative energy (kcal/mol)
- 1: C1-C2-C4-C5 150°; C7-C8-C9-C10 141°, 0.00
- 2: C1-C2-C4-C5 33°; C7-C8-C9-C10 38°, 0.04